Distorted molecules, calculated positions (Å) and forces (eV/Å, ±0.009). Atoms in the order of the SMILES, hydrogens last

**C=CO[C@H](/C=C/B(O)O)CCl**

Energy above the relaxed shape: 9.350 eV

C1: at (-2.625, -0.695, -1.916); force (-7.782, -18.715, -3.473)
C2: at (-2.288, 0.421, -1.938); force (6.877, 6.628, 2.964)
O3: at (-1.243, 0.815, -1.195); force (4.306, 1.434, 2.808)
C4: at (-0.322, -0.131, -0.513); force (-3.223, 0.064, -2.035)
C5: at (0.449, 0.496, 0.541); force (3.058, 4.559, 0.669)
C6: at (0.742, -0.118, 1.722); force (0.409, 9.342, -6.869)
B7: at (1.502, 0.549, 2.629); force (8.800, 7.963, 8.004)
O8: at (2.045, 0.056, 4.003); force (1.839, 6.823, -4.410)
O9: at (2.180, 2.140, 2.401); force (-3.962, -5.069, -2.351)
C10: at (0.460, -0.619, -1.678); force (3.819, -0.810, -3.730)
Cl11: at (1.388, -2.091, -1.198); force (0.496, -0.238, 0.508)
H12: at (-3.676, -1.073, -2.602); force (3.061, 1.418, 2.281)
H13: at (-2.096, -1.717, -1.580); force (-0.958, 2.976, -0.637)
H14: at (-2.694, 1.270, -1.937); force (-4.570, 6.223, -2.200)
H15: at (-0.920, -0.875, 0.042); force (0.080, -0.271, -0.898)
H16: at (1.009, 1.649, 0.353); force (-1.966, -3.499, 0.446)
H17: at (0.434, -0.935, 1.804); force (-4.747, -12.392, 1.576)
H18: at (1.513, -0.617, 3.930); force (-4.125, -6.783, 0.940)
H19: at (2.690, 2.286, 3.145); force (1.483, 0.199, 2.429)
H20: at (0.082, -1.104, -2.709); force (-0.492, 1.947, 2.673)
H21: at (1.319, 0.181, -2.061); force (-2.402, -1.796, 1.304)

**C=C(C)[C@H](O)/C=C/CC#N**

Energy above the relaxed shape: 0.352 eV

C1: at (1.833, -1.175, -1.980); force (0.162, -0.320, -0.126)
C2: at (0.660, -0.777, -1.488); force (0.911, 0.013, 1.271)
C3: at (-0.277, 0.135, -2.188); force (-0.885, 0.964, 0.065)
C4: at (0.309, -1.204, -0.044); force (-1.814, 1.934, -1.221)
O5: at (-0.940, -1.868, -0.081); force (-0.206, -0.026, 0.541)
C6: at (0.155, 0.013, 0.851); force (-0.197, -0.429, 0.081)
C7: at (-0.935, 0.398, 1.512); force (-1.647, -3.049, -1.834)
C8: at (-1.135, 1.527, 2.395); force (1.392, 1.627, 0.002)
C9: at (0.114, 2.308, 2.531); force (-0.992, -0.415, 0.115)
N10: at (1.095, 2.898, 2.631); force (0.729, 0.433, 0.044)
H11: at (2.165, -0.897, -2.960); force (-0.009, 0.203, -0.415)
H12: at (2.513, -1.832, -1.451); force (-0.194, 0.075, 0.203)
H13: at (0.026, 0.362, -3.214); force (0.162, -0.175, 0.211)
H14: at (-1.267, -0.358, -2.248); force (0.324, 0.528, 0.159)
H15: at (-0.379, 1.137, -1.652); force (-0.008, -1.395, -0.521)
H16: at (1.065, -1.829, 0.337); force (1.071, -0.814, 0.489)
H17: at (-0.834, -2.593, -0.683); force (-0.077, -0.492, -0.324)
H18: at (1.036, 0.579, 0.968); force (1.081, 0.616, 0.049)
H19: at (-1.844, -0.256, 1.340); force (1.015, 0.867, 0.351)
H20: at (-1.418, 1.205, 3.366); force (-0.424, -0.256, 0.919)
H21: at (-1.884, 2.206, 2.016); force (-0.393, 0.109, -0.060)